Bond dissociation enthalpy by substituent (calculated, gas phase, 298.15 K, ±2 kJ/mol):

| substituent | molecule | product | bond dissociation enthalpy (kJ/mol) |
| --- | --- | --- | --- |
| bromo | CSCCCCCBr | [CH2]CCSC + [CH2]CBr | 364 |
| methylthio | CSCCCCCSC | [CH2]CSC + [CH2]CCSC | 368 |
| ethyl | CCCCCCCSC | [CH2]CCC + [CH2]CCSC | 369 |
| cyclopropyl | CSCCCCCC1CC1 | [CH2]CCSC + [CH2]CC1CC1 | 370 |
| H | CCCCCSC | [CH2]C + [CH2]CCSC | 370 |
| chloro | CSCCCCCCl | [CH2]CCSC + [CH2]CCl | 371 |
| methyl | CCCCCCSC | [CH2]CC + [CH2]CCSC | 371 |
| dimethylamino | CSCCCCCN(C)C | [CH2]CCSC + [CH2]CN(C)C | 371 |
| acetyl | CSCCCCCC(C)=O | [CH2]CCSC + [CH2]CC(C)=O | 373 |
| methoxy | COCCCCCSC | [CH2]COC + [CH2]CCSC | 376 |
| ethynyl | C#CCCCCCSC | C#CC[CH2] + [CH2]CCSC | 377 |
| cyano | CSCCCCCC#N | [CH2]CCSC + [CH2]CC#N | 379 |

| substituent | molecule | product | bond dissociation enthalpy (kJ/mol) |
| --- | --- | --- | --- |
| tert-butyl | C=Cc1ccc(C(C)(C)C)nc1 | C=Cc1c[c]c(C(C)(C)C)nc1 + [H] | 467 |
| ethyl | C=Cc1ccc(CC)nc1 | C=Cc1c[c]c(CC)nc1 + [H] | 469 |
| benzyl | C=Cc1ccc(Cc2ccccc2)nc1 | C=Cc1c[c]c(Cc2ccccc2)nc1 + [H] | 472 |
| methylthio | C=Cc1ccc(SC)nc1 | C=Cc1c[c]c(SC)nc1 + [H] | 474 |
| acetamido | C=Cc1ccc(NC(C)=O)nc1 | C=Cc1c[c]c(NC(C)=O)nc1 + [H] | 477 |
| trifluoromethyl | C=Cc1ccc(C(F)(F)F)nc1 | C=Cc1c[c]c(C(F)(F)F)nc1 + [H] | 478 |
| cyano | C=Cc1ccc(C#N)nc1 | C=Cc1c[c]c(C#N)nc1 + [H] | 479 |
| hydroxy | C=Cc1ccc(O)nc1 | C=Cc1c[c]c(O)nc1 + [H] | 480 |
| methoxycarbonyl | C=Cc1ccc(C(=O)OC)nc1 | C=Cc1c[c]c(C(=O)OC)nc1 + [H] | 480 |
| fluoro | C=Cc1ccc(F)nc1 | C=Cc1c[c]c(F)nc1 + [H] | 480 |
| nitro | C=Cc1ccc([N+](=O)[O-])nc1 | C=Cc1c[c]c([N+](=O)[O-])nc1 + [H] | 482 |
| carbamoyl | C=Cc1ccc(C(N)=O)nc1 | C=Cc1c[c]c(C(N)=O)nc1 + [H] | 483 |